Calculated positions (bohr) and forces (hartree/bohr, ±0.00018), distorted molecules. Atoms in the order of the SMILES, hydrogens last

CC#C[C@@H]1NC(=O)[C@@H]1OC(F)(F)F

Energy above the relaxed shape: 0.2363 hartree

C1: at (1.006, 1.417, 6.017); force (-0.1302, -0.1038, 0.0724)
C2: at (-0.443, 0.455, 3.824); force (0.2486, 0.1367, 0.5749)
C3: at (-1.109, 0.162, 2.035); force (-0.2525, -0.1337, -0.6264)
C4: at (-2.304, -0.671, -0.554); force (-0.0835, 0.0763, 0.0868)
N5: at (-2.793, -3.318, -0.817); force (-0.0593, -0.0427, 0.0455)
C6: at (-1.312, -3.719, -2.710); force (0.1493, -0.0639, -0.0685)
O7: at (0.025, -5.579, -3.616); force (-0.0794, 0.0702, 0.0325)
C8: at (-0.700, -0.860, -2.719); force (0.0316, 0.0332, -0.1343)
O9: at (1.791, -0.221, -2.655); force (0.0868, 0.0456, 0.0147)
C10: at (2.599, 2.472, -3.380); force (-0.0513, -0.0849, 0.0050)
F11: at (2.215, 2.625, -6.003); force (0.0205, 0.0124, 0.0607)
F12: at (1.175, 3.992, -2.085); force (-0.0264, 0.0223, -0.0147)
F13: at (4.845, 2.872, -2.495); force (0.0142, -0.0138, -0.0311)
H14: at (1.576, -0.410, 7.213); force (-0.0156, 0.0447, -0.0164)
H15: at (-0.064, 2.857, 7.200); force (0.0009, -0.0292, -0.0098)
H16: at (2.522, 2.320, 5.782); force (0.1263, 0.0645, -0.0446)
H17: at (-4.255, 0.591, -0.952); force (0.0531, -0.0301, 0.0151)
H18: at (-3.836, -4.675, 0.060); force (0.0012, 0.0131, 0.0060)
H19: at (-1.070, 0.106, -4.652); force (-0.0343, -0.0169, 0.0322)

Cc1ccc(-c2ccc(C#N)cc2)o1

Energy above the relaxed shape: 0.0108 hartree

C1: at (3.165, -6.995, -1.298); force (-0.0001, -0.0004, 0.0000)
C2: at (1.321, -4.959, -1.834); force (-0.0002, -0.0002, -0.0004)
C3: at (-0.572, -4.691, -3.545); force (0.0001, 0.0003, 0.0002)
C4: at (-1.673, -2.266, -3.099); force (-0.0003, -0.0005, -0.0006)
C5: at (-0.370, -1.223, -1.141); force (-0.0004, 0.0001, -0.0003)
C6: at (-0.558, 1.168, 0.190); force (-0.0012, 0.0061, 0.0027)
C7: at (-2.395, 2.941, -0.506); force (-0.0146, 0.0307, 0.0049)
C8: at (-2.702, 5.334, 0.707); force (0.0950, -0.0932, 0.0348)
C9: at (-0.937, 5.778, 2.735); force (-0.0246, 0.0091, -0.0184)
C10: at (-1.128, 8.144, 4.041); force (0.0026, -0.0012, 0.0019)
N11: at (-1.280, 10.055, 5.096); force (-0.0005, 0.0017, 0.0006)
C12: at (0.899, 4.024, 3.446); force (-0.0041, -0.0002, -0.0043)
C13: at (1.084, 1.739, 2.182); force (-0.0004, -0.0002, -0.0003)
O14: at (1.467, -2.859, -0.353); force (-0.0001, 0.0004, 0.0002)
H15: at (5.096, -6.317, -1.524); force (0.0000, 0.0000, 0.0001)
H16: at (2.954, -7.693, 0.627); force (0.0001, 0.0001, -0.0002)
H17: at (2.862, -8.555, -2.599); force (0.0001, 0.0001, 0.0002)
H18: at (-1.112, -6.055, -4.952); force (0.0000, 0.0001, 0.0001)
H19: at (-3.223, -1.420, -4.106); force (0.0001, 0.0000, 0.0002)
H20: at (-3.676, 2.528, -2.041); force (0.0005, -0.0029, -0.0013)
H21: at (-4.009, 6.589, 0.210); force (-0.0515, 0.0495, -0.0197)
H22: at (2.169, 4.460, 4.984); force (-0.0007, 0.0006, -0.0004)
H23: at (2.502, 0.381, 2.733); force (0.0003, -0.0002, 0.0000)

C=CCc1cccc(/C=C/[C@@H]2CO2)c1

Energy above the relaxed shape: 0.2647 hartree

C1: at (3.702, -4.467, -4.372); force (0.0143, -0.0169, 0.0351)
C2: at (4.783, -5.176, -2.120); force (-0.0671, 0.0295, -0.0277)
C3: at (3.310, -4.704, 0.391); force (0.1248, -0.0893, 0.0177)
C4: at (0.992, -3.567, 0.127); force (-0.1255, -0.1091, -0.0181)
C5: at (-1.654, -4.922, -0.277); force (0.5209, -0.2466, 0.0375)
C6: at (-3.540, -4.051, -0.273); force (-0.4476, 0.3123, -0.0095)
C7: at (-3.906, -1.051, -0.062); force (0.1030, -0.0567, 0.0042)
C8: at (-1.583, 0.345, 0.304); force (-0.1027, -0.0209, -0.0325)
C9: at (-2.005, 3.258, 0.321); force (0.1288, -0.1450, 0.0240)
C10: at (-0.091, 4.625, 0.947); force (0.0343, 0.0387, -0.0017)
C11: at (-0.467, 7.329, 1.109); force (0.0777, 0.0299, -0.0449)
C12: at (-2.074, 8.328, 2.981); force (0.0189, 0.0711, 0.0579)
O13: at (-2.830, 8.264, 0.544); force (-0.0544, -0.0022, -0.0407)
C14: at (0.676, -1.261, 0.261); force (0.0321, 0.2249, 0.0341)
H15: at (4.634, -4.801, -6.136); force (0.0045, -0.0011, -0.0057)
H16: at (1.786, -3.746, -4.441); force (0.0042, 0.0042, 0.0008)
H17: at (6.520, -6.123, -2.096); force (0.0240, -0.0089, 0.0048)
H18: at (3.197, -6.716, 1.306); force (-0.0028, 0.0333, -0.0130)
H19: at (4.842, -3.734, 1.644); force (-0.0362, -0.0065, -0.0158)
H20: at (-1.349, -6.948, 0.073); force (-0.0037, -0.0007, -0.0183)
H21: at (-5.326, -4.787, -0.643); force (-0.0246, -0.0268, 0.0038)
H22: at (-5.819, -0.628, -0.198); force (-0.0256, 0.0275, 0.0004)
H23: at (-3.667, 3.845, 0.023); force (-0.1254, 0.0450, -0.0233)
H24: at (1.837, 3.997, 1.197); force (-0.0030, -0.0072, 0.0027)
H25: at (1.013, 8.599, 0.088); force (-0.0185, -0.0245, 0.0294)
H26: at (-2.864, 7.210, 4.350); force (-0.0252, -0.0413, 0.0220)
H27: at (-1.781, 10.176, 3.891); force (0.0040, -0.0003, -0.0143)
H28: at (2.518, -0.139, 0.663); force (-0.0294, -0.0120, -0.0087)

N#Cc1ccc([C@@H](N)CCN)cc1

Energy above the relaxed shape: 0.0519 hartree

N1: at (-10.476, -0.969, -0.034); force (-0.0007, -0.0004, 0.0011)
C2: at (-8.337, -0.537, 0.122); force (0.0067, 0.0034, -0.0078)
C3: at (-5.683, -0.011, 0.312); force (-0.0246, -0.0276, 0.0866)
C4: at (-4.439, -0.331, 2.615); force (-0.0053, -0.0057, 0.0182)
C5: at (-1.873, 0.177, 2.788); force (0.0005, -0.0004, 0.0013)
C6: at (-0.521, 1.002, 0.679); force (0.0185, 0.0021, 0.0056)
C7: at (2.291, 1.455, 0.830); force (-0.0003, -0.0005, 0.0030)
N8: at (2.918, 2.637, 3.254); force (0.0009, 0.0004, -0.0001)
C9: at (3.746, -1.039, 0.658); force (-0.0007, -0.0002, 0.0003)
C10: at (3.279, -2.526, -1.752); force (-0.0004, -0.0003, -0.0003)
N11: at (3.956, -1.030, -3.979); force (0.0003, 0.0004, 0.0002)
C12: at (-1.786, 1.321, -1.611); force (0.0950, 0.0120, 0.0321)
C13: at (-4.158, 0.770, -1.454); force (-0.1171, 0.0264, -0.1995)
H14: at (-5.486, -0.970, 4.248); force (0.0014, -0.0002, 0.0021)
H15: at (-0.895, -0.045, 4.568); force (-0.0004, 0.0002, -0.0007)
H16: at (2.818, 2.613, -0.795); force (0.0002, 0.0004, -0.0004)
H17: at (4.811, 2.884, 3.379); force (-0.0002, 0.0001, 0.0001)
H18: at (2.124, 4.374, 3.367); force (0.0001, -0.0004, 0.0000)
H19: at (3.244, -2.198, 2.290); force (0.0001, 0.0003, -0.0003)
H20: at (5.765, -0.619, 0.818); force (0.0005, 0.0002, 0.0000)
H21: at (1.276, -2.990, -1.897); force (0.0003, 0.0000, 0.0001)
H22: at (4.307, -4.317, -1.628); force (0.0000, -0.0001, 0.0000)
H23: at (5.846, -0.727, -4.012); force (-0.0005, 0.0000, 0.0000)
H24: at (3.538, -1.994, -5.574); force (0.0000, -0.0002, -0.0002)
H25: at (-0.735, 1.945, -3.250); force (-0.0073, -0.0014, -0.0013)
H26: at (-5.332, 1.070, -3.582); force (0.0329, -0.0085, 0.0598)